Calculated bond dissociation enthalpy by substituent (isolated molecules, 298.15 K, ±0.02 eV)

substituent: molecule; product; bond dissociation enthalpy (eV)
dimethylamino: C=Cc1ccc(N(C)C)nc1; C=Cc1[c]cc(N(C)C)nc1 + [H]; 4.832
formyl: C=Cc1ccc(C=O)nc1; C=Cc1[c]cc(C=O)nc1 + [H]; 4.848
carbamoyl: C=Cc1ccc(C(N)=O)nc1; C=Cc1[c]cc(C(N)=O)nc1 + [H]; 4.849
mercapto: C=Cc1ccc(S)nc1; C=Cc1[c]cc(S)nc1 + [H]; 4.851
methoxycarbonyl: C=Cc1ccc(C(=O)OC)nc1; C=Cc1[c]cc(C(=O)OC)nc1 + [H]; 4.852
ethynyl: C#Cc1ccc(C=C)cn1; C#Cc1c[c]c(C=C)cn1 + [H]; 4.853
acetamido: C=Cc1ccc(NC(C)=O)nc1; C=Cc1[c]cc(NC(C)=O)nc1 + [H]; 4.855
nitro: C=Cc1ccc([N+](=O)[O-])nc1; C=Cc1[c]cc([N+](=O)[O-])nc1 + [H]; 4.883

benzyl: Oc1cccc(OCCc2ccccc2)c1; Oc1c[c]cc(OCCc2ccccc2)c1 + [H]; 4.883
methoxy: COCOc1cccc(O)c1; COCOc1c[c]cc(O)c1 + [H]; 4.883
phenyl: Oc1cccc(OCc2ccccc2)c1; Oc1c[c]cc(OCc2ccccc2)c1 + [H]; 4.885
ethynyl: C#CCOc1cccc(O)c1; C#CCOc1c[c]cc(O)c1 + [H]; 4.887
carboxy: O=C(O)COc1cccc(O)c1; O=C(O)COc1c[c]cc(O)c1 + [H]; 4.887
carbamoyl: NC(=O)COc1cccc(O)c1; NC(=O)COc1c[c]cc(O)c1 + [H]; 4.892
formyl: O=CCOc1cccc(O)c1; O=CCOc1c[c]cc(O)c1 + [H]; 4.895
chloro: Oc1cccc(OCCl)c1; Oc1c[c]cc(OCCl)c1 + [H]; 4.896

bromo: CN(C)C(C#N)CBr; CN(C)[C](C#N)CBr + [H]; 3.431
nitro: CN(C)C(C#N)C[N+](=O)[O-]; CN(C)[C](C#N)C[N+](=O)[O-] + [H]; 3.548
H: CC(C#N)N(C)C; C[C](C#N)N(C)C + [H]; 3.598
silyl: CN(C)C(C#N)C[SiH3]; CN(C)[C](C#N)C[SiH3] + [H]; 3.613
2-oxopropyl: CC(=O)CCC(C#N)N(C)C; CC(=O)CC[C](C#N)N(C)C + [H]; 3.633
difluoromethyl: CN(C)C(C#N)CC(F)F; CN(C)[C](C#N)CC(F)F + [H]; 3.686